Calculated tautomeric equilibria (gas phase, 298.15 K, machine-learned potential, ±0.5 kcal/mol)

| tautomer A | tautomer B | ΔH (A to B) (kcal/mol) | ΔG (A to B) (kcal/mol) |
| --- | --- | --- | --- |
| O=C(S)COc1ccccc1 | OC(S)=COc1ccccc1 | 15.0 | 14.5 |
| O=C(S)COc1ccccc1 | OC(=S)COc1ccccc1 | 5.2 | 5.5 |
| O=C(S)Cc1cccs1 | OC(=S)Cc1cccs1 | 4.3 | 4.7 |
| O=C(S)Cc1cccs1 | OC(S)=Cc1cccs1 | 13.1 | 13.1 |
| O=C(S)Cc1ccncc1 | O=C(S)C=C1C=CNC=C1 | 9.5 | 9.7 |
| O=C(S)Cc1ccncc1 | OC(=S)C=C1C=CNC=C1 | 12.7 | 13.4 |
| O=C(S)Cc1ccncc1 | OC(S)=Cc1ccncc1 | 13.6 | 13.6 |
| O=C(S)Cc1ccncc1 | OC(=S)Cc1ccncc1 | 4.1 | 4.4 |
| O=C([SiH3])C[SiH3] | OC([SiH3])=C[SiH3] | 6.1 | 6.3 |
| O=C([SiH3])Cc1ccccc1 | OC([SiH3])=Cc1ccccc1 | 2.2 | 2.8 |
| O=CC(=O)CCl | O=CC(O)=CCl | -1.4 | -0.4 |